Calculated bond lengths and angles (isolated molecules, atoms numbered as in the SMILES, hydrogens last)

**Cc1ccc(/C=C\c2ccccc2)cc1**

bond,length (Å)
C1-C2,1.502
C2:C3,1.393
C3:C4,1.390
C4:C5,1.396
C5-C6,1.472
C6=C7,1.343
C7-C8,1.473
C8:C9,1.399
C9:C10,1.388
C10:C11,1.392
C11:C12,1.390
C12:C13,1.390
C5:C14,1.399
C14:C15,1.387
C15:C2,1.397
C13:C8,1.397

angle,value (degrees)
C1-C2-C3,121.2
C1-C2-C15,120.7
C3-C2-C15,118.0
C2-C3-C4,120.9
C3-C4-C5,121.0
C4-C5-C6,119.5
C4-C5-C14,118.0
C6-C5-C14,122.4
C5-C6-C7,128.3
C6-C7-C8,128.2
C7-C8-C9,122.0
C7-C8-C13,119.4
C9-C8-C13,118.5
C8-C9-C10,120.6

**Cc1cccc(/C=C/C#N)c1**

bond,length (Å)
C1-C2,1.502
C2:C3,1.398
C3:C4,1.387
C4:C5,1.390
C5:C6,1.396
C6-C7,1.461
C7=C8,1.343
C8-C9,1.426
C9#N10,1.159
C6:C11,1.400
C11:C2,1.389

angle,value (degrees)
C1-C2-C3,120.5
C1-C2-C11,120.9
C3-C2-C11,118.6
C2-C3-C4,120.7
C3-C4-C5,120.0
C4-C5-C6,120.4
C5-C6-C7,118.3
C5-C6-C11,118.8
C7-C6-C11,122.9
C6-C7-C8,126.2
C7-C8-C9,121.3
C8-C9-N10,179.1
C6-C11-C2,121.4